Distorted molecules: calculated positions (nm) and forces (kJ/mol/nm, ±9); atoms in the order of the SMILES, hydrogens last

COc1ccc(/C(CC=O)=N/O)cc1

Energy above the relaxed shape: 40.7 kJ/mol

25
positions, forces
C 0.3028 0.3203 0.0061 1581 -802 352
O 0.3163 0.1852 -0.0397 -377 501 309
C 0.2041 0.1085 -0.0332 -582 108 365
C 0.0761 0.1527 0.0133 2821 838 -450
C -0.0255 0.0632 0.0160 -2724 963 640
C -0.0144 -0.0669 -0.0280 -688 -89 192
C -0.1320 -0.1575 -0.0207 2632 -560 -674
C -0.2672 -0.1053 -0.0189 -572 2121 695
C -0.3123 -0.0912 0.1263 -306 -122 -337
O -0.3479 0.0128 0.1754 59 95 113
N -0.1003 -0.2824 -0.0211 -890 305 260
O -0.2192 -0.3577 -0.0127 882 -2419 -258
C 0.1092 -0.1078 -0.0730 1305 -976 -213
C 0.2207 -0.0240 -0.0733 -1699 590 324
H 0.4018 0.3659 -0.0065 -321 -232 120
H 0.2346 0.3732 -0.0529 -1125 754 -895
H 0.2734 0.3252 0.1104 -22 -106 181
H 0.0669 0.2565 0.0457 -287 -468 -48
H -0.1241 0.1037 0.0528 1036 -661 -358
H -0.2722 -0.0058 -0.0693 11 -742 496
H -0.3344 -0.1713 -0.0658 -720 -902 -596
H -0.3138 -0.1859 0.1835 111 137 -34
H -0.1830 -0.4515 -0.0205 -844 1807 188
H 0.1239 -0.2118 -0.1024 -167 296 -32
H 0.3158 -0.0551 -0.1057 883 -435 -341

CS/C=C/N(C)CC(C)(C)C

Energy above the relaxed shape: 36.9 kJ/mol

30
positions, forces
C 0.0699 -0.3397 0.2953 27 -285 1945
S 0.0253 -0.1789 0.3644 179 67 253
C -0.0681 -0.1101 0.2345 557 115 173
C -0.0209 -0.0081 0.1610 1036 263 122
N -0.0884 0.0614 0.0660 889 689 -381
C -0.2258 0.0329 0.0380 318 -607 2057
C -0.0162 0.1578 -0.0169 1744 -1937 977
C 0.0486 0.1012 -0.1435 -442 1517 -1296
C -0.0589 0.0477 -0.2395 213 319 -30
C 0.1180 0.2206 -0.2159 379 -190 986
C 0.1524 -0.0014 -0.1132 -863 -1901 -716
H 0.1295 -0.3945 0.3718 -374 465 -430
H -0.0187 -0.3968 0.2771 -444 -324 -305
H 0.1287 -0.3268 0.2098 735 102 -1331
H -0.1665 -0.1443 0.2206 -1074 -484 -115
H 0.0835 0.0247 0.1798 -789 -137 -240
H -0.2645 0.1066 -0.0252 -621 921 -934
H -0.2794 0.0334 0.1347 -57 111 -398
H -0.2391 -0.0653 -0.0022 -142 -640 -526
H 0.0657 0.2012 0.0424 -259 -121 99
H -0.0803 0.2348 -0.0397 -1550 1773 -691
H -0.0113 0.0130 -0.3313 -53 66 -68
H -0.1361 0.1232 -0.2658 516 -350 225
H -0.1067 -0.0371 -0.1947 -426 -474 152
H 0.1646 0.1912 -0.3099 83 -218 113
H 0.1960 0.2643 -0.1486 -526 -201 -600
H 0.0454 0.2966 -0.2408 -217 364 56
H 0.2276 0.0343 -0.0485 958 482 632
H 0.1957 -0.0398 -0.2067 133 302 229
H 0.1078 -0.0909 -0.0665 73 313 40

C#C/C(CC=O)=N/O

Energy above the relaxed shape: 287.0 kJ/mol

13
positions, forces
C 0.0217 0.1447 0.2509 4003 8565 9475
C -0.0050 0.0704 0.1721 -2656 -6744 -8169
C -0.0328 -0.0080 0.0563 5238 1106 157
C 0.0724 -0.0385 -0.0397 4613 -3932 723
C 0.0653 0.0306 -0.1632 95 4511 -5785
O 0.1639 0.0884 -0.2226 -3683 -2486 2381
N -0.1445 -0.0471 0.0449 -9002 -3937 -1064
O -0.1734 -0.1419 -0.0701 7366 3622 135
H 0.0659 0.2139 0.3270 -1028 -1133 -1200
H 0.0662 -0.1583 -0.0765 -2 2863 1201
H 0.1855 -0.0216 0.0014 -2737 -461 -708
H -0.0529 0.0442 -0.2161 3147 -537 1421
H -0.2540 -0.1759 -0.0640 -5353 -1438 1435

C=C/C=C(\C(=O)C1CC1)c1ccc([N+](=O)[O-])cc1

Energy above the relaxed shape: 15.1 kJ/mol

31
positions, forces
C -0.3708 0.1399 0.2517 5 -5 -10
C -0.2431 0.1428 0.2111 -8 -17 -9
C -0.1978 0.0605 0.1007 18 21 8
C -0.0728 0.0534 0.0499 -20 -4 15
C 0.0389 0.1365 0.1054 46 54 21
O 0.0226 0.2526 0.1381 -32 21 -3
C 0.1707 0.0699 0.1214 -234 3555 850
C 0.2576 0.1196 0.2348 -7 45 -10
C 0.2936 0.1547 0.0952 -6 39 17
C -0.0413 -0.0382 -0.0616 11 12 7
C -0.0996 -0.1651 -0.0702 -6 -20 7
C -0.0722 -0.2491 -0.1770 -19 -25 5
C 0.0151 -0.2051 -0.2752 12 5 -16
N 0.0449 -0.2936 -0.3885 23 22 -16
O -0.0096 -0.4030 -0.3906 7 6 -7
O 0.1224 -0.2524 -0.4737 -32 -21 35
C 0.0757 -0.0806 -0.2697 0 -6 -22
C 0.0471 0.0022 -0.1622 3 -29 6
H -0.4050 0.2008 0.3340 0 10 11
H -0.4437 0.0768 0.2027 -6 -4 -2
H -0.1717 0.2077 0.2593 10 7 6
H -0.2738 -0.0026 0.0556 -11 -7 -7
H 0.1758 -0.0264 0.0980 206 -3684 -895
H 0.3166 0.0455 0.2863 6 -13 3
H 0.2141 0.1976 0.2954 6 -1 2
H 0.2739 0.2560 0.0633 2 -1 6
H 0.3776 0.1052 0.0492 6 -8 -7
H -0.1653 -0.1991 0.0086 7 8 -10
H -0.1160 -0.3475 -0.1847 8 18 1
H 0.1428 -0.0503 -0.3486 -3 2 12
H 0.0930 0.1000 -0.1570 5 21 0